## Reaction enthalpies from bond strengths, calculated (isolated molecules, 298.15 K, bond dissociation enthalpies in kcal/mol, ±0.5 kcal/mol)

OCC=CC(F)F + [H][H] (hydrogen) -> FCF + C=CCO (allyl alcohol): ΔH -3.4 kcal/mol
  broken: C-C in OCC=CC(F)F 105.3, H-H in [H][H] (hydrogen) 104.1
  formed: C-H in FCF 101.6, C-H in C=CCO (allyl alcohol) 111.2

C=CC1CCC1C1CC1 + ClCl (chlorine) -> C=CC1CCC1Cl + ClC1CC1 (chlorocyclopropane): ΔH -21.2 kcal/mol
  broken: C-C in C=CC1CCC1C1CC1 100.6, Cl-Cl in ClCl (chlorine) 57.8
  formed: C-Cl in C=CC1CCC1Cl 87.9, C-Cl in ClC1CC1 (chlorocyclopropane) 91.7

CCCC(N)CCO + S (hydrogen sulfide) -> CCCC(N)CS + CO (methanol): ΔH 6.5 kcal/mol
  broken: C-C in CCCC(N)CCO 87.8, S-H in S (hydrogen sulfide) 90.9
  formed: C-S in CCCC(N)CS 76.2, C-H in CO (methanol) 96.0